Calculated enthalpies of isomers of C12H19N3O3S (isolated molecules, 298.15 K, machine-learned potential, ±0.3 kcal/mol)

isomer: relative enthalpy (kcal/mol)
- CS(=O)(=O)C1(/C=N\c2nccn2CCCO)CCC1: 3.7
- CS(=O)(=O)C1(/C=N/c2nccn2CCCO)CCC1: 0.0